Bond strengths (computed, isolated molecules, 298.15 K, some bonds left out, from a machine-learned potential, ±0.6 kcal/mol):

CC(=O)c1cnccc1[N+](=O)[O-]:

bond,radicals formed,bond dissociation enthalpy (kcal/mol)
C-H,CC(=O)c1cnc[c]c1[N+](=O)[O-] + hydrogen atom ([H]),116.2
C-H,CC(=O)c1cn[c]cc1[N+](=O)[O-] + hydrogen atom ([H]),108.7
C-H,CC(=O)c1[c]nccc1[N+](=O)[O-] + hydrogen atom ([H]),107.9
C-H,[CH2]C(=O)c1cnccc1[N+](=O)[O-] + hydrogen atom ([H]),95.9
C-C,acetyl radical (C[C]=O) + O=[N+]([O-])c1[c]cncc1,94.7
C-N,CC(=O)c1[c]ccnc1 + O=[N+][O-],64.1

CSc1ccc(Cc2ccccc2)s1:

bond,radicals formed,bond dissociation enthalpy (kcal/mol)
C-H,CSc1[c]cc(Cc2ccccc2)s1 + hydrogen atom ([H]),115.8
C-H,CSc1c[c]c(Cc2ccccc2)s1 + hydrogen atom ([H]),115.0
C-H,CSc1ccc(Cc2cc[c]cc2)s1 + hydrogen atom ([H]),112.9
C-H,CSc1ccc(Cc2[c]cccc2)s1 + hydrogen atom ([H]),112.7
C-H,CSc1ccc(Cc2c[c]ccc2)s1 + hydrogen atom ([H]),112.6
C-C,CSc1cc[c]s1 + benzyl radical ([CH2]c1ccccc1),94.8
C-H,[CH2]Sc1ccc(Cc2ccccc2)s1 + hydrogen atom ([H]),94.7
C-S,C[S] + [c]1ccc(Cc2ccccc2)s1,90.9
C-C,[CH2]c1ccc(SC)s1 + phenyl radical ([c]1ccccc1),87.4
C-H,CSc1ccc([CH]c2ccccc2)s1 + hydrogen atom ([H]),78.6
C-S,methyl radical ([CH3]) + [S]c1ccc(Cc2ccccc2)s1,61.1

O=C(O)c1cccc2cc(Br)[nH]c12:

bond,radicals formed,bond dissociation enthalpy (kcal/mol)
C-H,O=C(O)c1cccc2[c]c(Br)[nH]c12 + hydrogen atom ([H]),121.3
C-H,O=C(O)c1[c]ccc2cc(Br)[nH]c12 + hydrogen atom ([H]),114.3
C-H,O=C(O)c1c[c]cc2cc(Br)[nH]c12 + hydrogen atom ([H]),113.5
C-H,O=C(O)c1cc[c]c2cc(Br)[nH]c12 + hydrogen atom ([H]),113.3
C-C,O=[C]O + Brc1cc2ccc[c]c2[nH]1,112.4
O-H,[O]C(=O)c1cccc2cc(Br)[nH]c12 + hydrogen atom ([H]),111.6
C-O,O=[C]c1cccc2cc(Br)[nH]c12 + hydroxyl radical ([OH]),110.5
N-H,O=C(O)c1cccc2c1[N]C(Br)=C2 + hydrogen atom ([H]),98.8
C-Br,O=C(O)c1cccc2c[c][nH]c12 + bromine atom ([Br]),86.6